**Computed reaction thermochemistry (isolated molecules, 298.15 K, ±4 kJ/mol)**

reaction: ΔH (kJ/mol)
- ClC1C(C#Cn2cnnc2)CCC2CCSCCC21 + Cl ⇌ C(#Cn1cnnc1)C1CCC2CCSCCC2C1 + ClCl: 124.2
- C(=Cn1cnnc1)C1CCC2CCSCCC2C1 ⇌ C(#Cn1cnnc1)C1CCC2CCSCCC2C1 + [H][H]: 197.9
- O=S1CCC2CCC(C#Cn3cnnc3)CC2CC1 + O ⇌ C(#Cn1cnnc1)C1CCC2CCSCCC2C1 + OO: 211.9
- C#Cn1cnnc1 + CC1CCC2CCSCCC2C1 ⇌ C(#Cn1cnnc1)C1CCC2CCSCCC2C1 + C: -30.1
- NCCC(CC=O)C(=O)O + Br ⇌ O=CCC(CCBr)C(=O)O + N: -20.2
- O=CCCCCBr + O=C=O ⇌ O=CCC(CCBr)C(=O)O: 25.8
- N#CC(O)CC(CCBr)C(=O)O ⇌ O=CCC(CCBr)C(=O)O + C#N: 52.5
- O=C(O)C(CCBr)CC(O)O ⇌ O=CCC(CCBr)C(=O)O + O: 27.8
- CSC(Cl)Nc1cccc(Br)c1 + Cl ⇌ CSCNc1cccc(Br)c1 + ClCl: 128.0
- CSCNc1ccc([N+](=O)[O-])c(Br)c1 + O ⇌ CSCNc1cccc(Br)c1 + O[N+](=O)[O-]: 103.9
- CSCNc1cccc(Br)c1[N+](=O)[O-] + O ⇌ CSCNc1cccc(Br)c1 + O[N+](=O)[O-]: 102.6
- CSCNc1cccc(Cl)c1 + Br ⇌ CSCNc1cccc(Br)c1 + Cl: -5.8
- CC(C)(C)c1cc2c(C(N)=O)cccc2cc1Cl + Cl ⇌ CC(C)(C)c1ccc2cccc(C(N)=O)c2c1 + ClCl: 107.2
- CC(C)(C)c1ccc2ccc([N+](=O)[O-])c(C(N)=O)c2c1 + O ⇌ CC(C)(C)c1ccc2cccc(C(N)=O)c2c1 + O[N+](=O)[O-]: 111.6
- CC(C)(CCl)c1ccc2cccc(C(N)=O)c2c1 + Cl ⇌ CC(C)(C)c1ccc2cccc(C(N)=O)c2c1 + ClCl: 119.5
- CC(C)(C)c1ccc2c(Cl)ccc(C(N)=O)c2c1 + Cl ⇌ CC(C)(C)c1ccc2cccc(C(N)=O)c2c1 + ClCl: 122.2
- C=CCCCCS + CCN ⇌ C=CCCC(CN)CS + C: -16.1
- C=C + CCCC(CN)CS ⇌ C=CCCC(CN)CS + C: -22.7
- CC(Br)CCC(CN)CS ⇌ C=CCCC(CN)CS + Br: 86.7
- C=CCC(Cl)C(CN)CS + Cl ⇌ C=CCCC(CN)CS + ClCl: 134.3
- CC(C)COc1cccc(C(Cl)c2ccccc2)c1 + Cl ⇌ CC(C)COc1cccc(Cc2ccccc2)c1 + ClCl: 117.7
- CC(C)C + COc1cccc(Cc2ccccc2)c1 ⇌ CC(C)COc1cccc(Cc2ccccc2)c1 + C: -24.4
- CC(C)COc1cc(Cc2ccccc2)ccc1[N+](=O)[O-] + O ⇌ CC(C)COc1cccc(Cc2ccccc2)c1 + O[N+](=O)[O-]: 108.2
- CC(C)COc1cccc(Cc2cccc(Cl)c2)c1 + Cl ⇌ CC(C)COc1cccc(Cc2ccccc2)c1 + ClCl: 124.8
- CC(Cl)c1cccc(CCl)c1 + Cl ⇌ CCc1cccc(CCl)c1 + ClCl: 125.5
- CCc1cccc(CO)c1 + Cl ⇌ CCc1cccc(CCl)c1 + O: -25.1
- CCc1cc(CCl)ccc1Cl + Cl ⇌ CCc1cccc(CCl)c1 + ClCl: 124.6
- CCc1cccc(CCl)c1[N+](=O)[O-] + O ⇌ CCc1cccc(CCl)c1 + O[N+](=O)[O-]: 110.5
- CC(=O)OCC(=O)Nc1cc(Cl)cc(CO)c1 + Cl ⇌ CC(=O)OCC(=O)Nc1cccc(CO)c1 + ClCl: 121.9
- CC + O=COCC(=O)Nc1cccc(CO)c1 ⇌ CC(=O)OCC(=O)Nc1cccc(CO)c1 + C: -43.3
- O=C(COC(=O)CCl)Nc1cccc(CO)c1 + Cl ⇌ CC(=O)OCC(=O)Nc1cccc(CO)c1 + ClCl: 97.7
- CC(=O)O + O=C(CO)Nc1cccc(CO)c1 ⇌ CC(=O)OCC(=O)Nc1cccc(CO)c1 + O: -8.8